# Computed reaction energies (gas phase, 298.15 K, ±2 to 5 kJ/mol)

reaction: type | ΔH (kJ/mol) | Gibbs energy of reaction (kJ/mol)
- OCc1cc(-c2ccccc2)oc1CO + nitric acid, O[N+](=O)[O-] → O=[N+]([O-])c1cccc(-c2cc(CO)c(CO)o2)c1 + water, O: nitration of the aromatic ring with nitric acid | -127 | -121
- OCc1cc(-c2ccccc2)oc1CO + methane, C → methanol, CO + Cc1cc(-c2ccccc2)oc1CO: exchange of groups with methane | 23 | 9
- OCc1cc(-c2ccccc2)oc1CO → O=Cc1oc(-c2ccccc2)cc1CO + hydrogen, [H][H]: loss of hydrogen from the alcohol | 54 | 19
- OCc1cc(-c2ccccc2)oc1CO + nitric acid, O[N+](=O)[O-] → O=[N+]([O-])c1ccccc1-c1cc(CO)c(CO)o1 + water, O: nitration of the aromatic ring with nitric acid | -105 | -98
- Cc1cc2cccc(Cc3ccccc3)c2[nH]1 + nitric acid, O[N+](=O)[O-] → Cc1[nH]c2c(Cc3ccccc3)cccc2c1[N+](=O)[O-] + water, O: nitration of the aromatic ring with nitric acid | -137 | -129
- Cc1cc2cccc(Cc3ccccc3)c2[nH]1 + chlorine, ClCl → Cc1cc2cccc(C(Cl)c3ccccc3)c2[nH]1 + hydrogen chloride, Cl: chlorination of a saturated carbon | -119 | -116
- Cc1cc2cccc(Cc3ccccc3)c2[nH]1 + chlorine, ClCl → ClCc1cc2cccc(Cc3ccccc3)c2[nH]1 + hydrogen chloride, Cl: chlorination of a saturated carbon | -114 | -110
- CC(O[N+](=O)[O-])C(=O)O + chlorine, ClCl → CC(Cl)(O[N+](=O)[O-])C(=O)O + hydrogen chloride, Cl: chlorination of a saturated carbon | -102 | -97
- CC(O[N+](=O)[O-])C(=O)O + water, O → lactic acid, CC(O)C(=O)O + nitric acid, O[N+](=O)[O-]: hydrolysis of the nitrate | 9 | 2
- CC(O[N+](=O)[O-])C(=O)O + methanol, CO → COC(=O)C(C)O[N+](=O)[O-] + water, O: esterification with methanol | -23 | -18
- CC(O[N+](=O)[O-])C(=O)O → ethyl nitrate, CCO[N+](=O)[O-] + carbon dioxide, O=C=O: loss of carbon dioxide | -35 | -81
- CN(C)c1cccc(OCCO)c1 + nitric acid, O[N+](=O)[O-] → CN(C)c1ccc([N+](=O)[O-])c(OCCO)c1 + water, O: nitration of the aromatic ring with nitric acid | -120 | -113
- CN(C)c1cccc(OCCO)c1 + nitric acid, O[N+](=O)[O-] → CN(C)c1cc(OCCO)ccc1[N+](=O)[O-] + water, O: nitration of the aromatic ring with nitric acid | -103 | -94
- CN(C)c1cccc(OCCO)c1 + methane, C → ethanol, CCO + COc1cccc(N(C)C)c1: exchange of groups with methane | 27 | 17
- CN(C)c1cccc(OCCO)c1 + methane, C → CCOc1cccc(N(C)C)c1 + methanol, CO: exchange of groups with methane | 26 | 17
- C#CCSCC#C + methane, C → propyne, C#CC + C#CCSC: exchange of groups with methane | 6 | -2
- C#CCSCC#C + hydrogen peroxide, OO → C#CCS(=O)CC#C + water, O: oxidation of the sulfur atom with hydrogen peroxide | -216 | -212
- C#CCSCC#C + hydrogen, [H][H] → C#CCSCC=C: hydrogenation of the C#C bond to C=C | -178 | -142
- C#CCSCC#C + methane, C → acetylene, C#C + C#CCSCC: exchange of groups with methane | 24 | 22
- COC(=O)C(C)(C)CC(=O)O + water, O → CC(C)(CC(=O)O)C(=O)O + methanol, CO: hydrolysis of the C(=O)-O bond | 22 | 16
- COC(=O)C(C)(C)CC(=O)O + methane, C → ethane, CC + COC(=O)C(C)CC(=O)O: exchange of groups with methane | 16 | 9
- COC(=O)C(C)(C)CC(=O)O + methylamine, CN → CNC(=O)CC(C)(C)C(=O)OC + water, O: condensation of the acid with methylamine | -27 | -24
- COC(=O)C(C)(C)CC(=O)O → COC(=O)C(C)(C)C + carbon dioxide, O=C=O: loss of carbon dioxide | -27 | -74
- CC(=NO)[N+](=O)[O-] + hydrogen, [H][H] → CC(NO)[N+](=O)[O-]: hydrogenation of the C=N bond | -96 | -60
- CC(=NO)[N+](=O)[O-] + chlorine, ClCl → O=[N+]([O-])C(CCl)=NO + hydrogen chloride, Cl: chlorination of a saturated carbon | -93 | -90
- CC(=NO)[N+](=O)[O-] + methane, C → ethane, CC + O=[N+]([O-])C=NO: exchange of groups with methane | 40 | 37
- CC(=NO)[N+](=O)[O-] + 3 hydrogen, [H][H] → CC(N)=NO + 2 water, O: reduction of the nitro group with hydrogen | -511 | -496
- CC(F)(c1cccc(F)c1)c1cncc(C=O)n1 + water, O → CC(F)(c1cccc(F)c1)c1cncc(C(O)O)n1: hydration of the carbonyl group | -26 | 21
- CC(F)(c1cccc(F)c1)c1cncc(C=O)n1 + nitric acid, O[N+](=O)[O-] → CC(F)(c1cc(F)cc([N+](=O)[O-])c1)c1cncc(C=O)n1 + water, O: nitration of the aromatic ring with nitric acid | -120 | -113
- CC(F)(c1cccc(F)c1)c1cncc(C=O)n1 + hydrogen, [H][H] → CC(F)(c1cccc(F)c1)c1cncc(CO)n1: hydrogenation of the C=O bond | -75 | -39
- CC(F)(c1cccc(F)c1)c1cncc(C=O)n1 + hydroxylamine, NO → CC(F)(c1cccc(F)c1)c1cncc(C=NO)n1 + water, O: oxime formation | -60 | -54